# Bond strengths of CC(CO)OC(F)(F)F, calculated (isolated molecules, 298.15 K, machine-learned potential, ±0.5 kcal/mol)

{"bond": "C-C", "radicals_formed": "[CH3] + OC[CH]OC(F)(F)F", "bond_dissociation_enthalpy_kcal_per_mol": 92.2}
{"bond": "C-C", "radicals_formed": "C[CH]OC(F)(F)F + [CH2]O", "bond_dissociation_enthalpy_kcal_per_mol": 86.8}
{"bond": "C-O", "radicals_formed": "[CH2]C(C)OC(F)(F)F + [OH]", "bond_dissociation_enthalpy_kcal_per_mol": 95.8}
{"bond": "C-O", "radicals_formed": "C[CH]CO + [O]C(F)(F)F", "bond_dissociation_enthalpy_kcal_per_mol": 100.6}
{"bond": "C-O", "radicals_formed": "CC([O])CO + F[C](F)F", "bond_dissociation_enthalpy_kcal_per_mol": 104.5}
{"bond": "C-F", "radicals_formed": "CC(CO)O[C](F)F + [F]", "bond_dissociation_enthalpy_kcal_per_mol": 127.4}
{"bond": "C-H", "radicals_formed": "[CH2]C(CO)OC(F)(F)F + [H]", "bond_dissociation_enthalpy_kcal_per_mol": 103.2}
{"bond": "C-H", "radicals_formed": "C[C](CO)OC(F)(F)F + [H]", "bond_dissociation_enthalpy_kcal_per_mol": 99.3}
{"bond": "C-H", "radicals_formed": "CC([CH]O)OC(F)(F)F + [H]", "bond_dissociation_enthalpy_kcal_per_mol": 95.1}
{"bond": "O-H", "radicals_formed": "CC(C[O])OC(F)(F)F + [H]", "bond_dissociation_enthalpy_kcal_per_mol": 106.2}